Computed geometry (gas phase, Å, at the energy minimum)

**C#CC/C=C\C=C\c1ccc(OC)cc1, C14H14O**

29
C#CC/C=C\C=C\c1ccc(OC)cc1 C14H14O
H -1.3424 3.5199 -0.7179
C 2.5346 -0.7635 0.6014
C 0.1317 -0.9638 0.3362
C -1.4900 0.8672 -0.2382
C -3.2597 2.5421 -0.7892
H 1.2717 0.8463 0.0377
O 3.8744 -2.5728 1.2203
C 3.9924 -3.9363 1.5774
H -2.6640 4.4502 -0.0460
C 1.4743 -2.8954 0.9792
C 1.3110 -0.2008 0.3033
H 5.0480 -4.1082 1.7574
C -2.7064 5.0485 -3.1785
H 3.6498 -4.5863 0.7706
H -2.0035 -1.1321 0.0601
H 3.4412 -0.1763 0.5764
C -2.5543 4.4779 -2.1280
H -0.6459 -2.9224 0.7045
H -3.5976 0.5128 -0.4913
H 3.4271 -4.1557 2.4847
C -2.3928 3.7691 -0.8568
C 2.6254 -2.1174 0.9435
H 1.5123 -3.9417 1.2392
H -2.8346 5.5519 -4.1038
C -1.1885 -0.4147 0.0404
H -4.3115 2.7073 -0.9843
C -2.8467 1.2949 -0.5137
C 0.2464 -2.3103 0.6743
H -0.7024 1.6096 -0.2588

Rotational constants (GHz): 1.957, 0.177, 0.165

**C#COC(=O)c1c2c(cc(Cc3nnc[nH]3)c1C(=O)C#N)OCC2, C16H10N4O4**

34
C#COC(=O)c1c2c(cc(Cc3nnc[nH]3)c1C(=O)C#N)OCC2 C16H10N4O4
O 2.3463 0.8261 1.7803
C 2.7948 -1.3663 1.1672
C -2.3464 -1.9528 -1.0303
C 1.9112 1.9674 -0.9405
O -2.1111 -0.2097 -2.6593
C -0.1302 0.8632 -1.8256
H 2.8546 1.6683 -0.4886
C -0.1368 -1.1044 0.1791
H -3.0913 -1.7558 -0.2589
C 0.8736 0.8684 -0.8525
C -0.1838 -1.9836 1.3662
N 0.9586 4.2625 -0.9690
H -2.1425 -3.0188 -1.0308
H 1.5966 2.7752 1.7375
N 0.5519 5.1949 -0.0307
N 3.4600 -2.3118 1.1126
C 0.7797 4.6751 1.1452
C -1.3791 -4.6375 3.1017
C 1.9902 -0.1306 1.1296
C 0.8732 -0.1123 0.1455
O -1.0273 -3.0587 1.1750
H 2.0970 2.1930 -1.9883
O 0.4034 -1.7990 2.3909
C -1.1815 -3.8645 2.2075
H -1.5399 -5.3159 3.9007
H 0.5785 5.1506 2.0880
H -0.1555 1.6301 -2.5871
H -3.8649 -1.2572 -2.4764
N 1.3214 3.4336 1.0259
H -2.5123 -2.1526 -3.1992
C 1.4147 3.2259 -0.3145
C -1.1130 -1.1175 -0.8025
C -2.8007 -1.4581 -2.4114
C -1.0894 -0.1271 -1.7873

Rotational constants (GHz): 0.348, 0.182, 0.140